Bond dissociation enthalpy by substituent, calculated (gas phase, 298.15 K, from a machine-learned potential, ±0.4 kcal/mol):

substituent	molecule	product	bond dissociation enthalpy (kcal/mol)
mercapto	CCCCS	[CH2]CCCS + [H]	101.4
carboxy	CCCCC(=O)O	[CH2]CCCC(=O)O + [H]	101.4
nitrooxy	CCCCO[N+](=O)[O-]	[CH2]CCCO[N+](=O)[O-] + [H]	101.5
hydroxy	CCCCO	[CH2]CCCO + [H]	101.5
acetoxy	CCCCOC(C)=O	[CH2]CCCOC(C)=O + [H]	101.5
formyl	CCCCC=O	[CH2]CCCC=O + [H]	101.5
azidocarbonyl	CCCCC(=O)N=[N+]=[N-]	[CH2]CCCC(=O)N=[N+]=[N-] + [H]	101.6
nitrosooxy	CCCCON=O	[CH2]CCCON=O + [H]	101.6